Bond strengths (calculated, isolated molecules, 298.15 K, ±2 kJ/mol)

CSC(C)CCOC(C)=O:

bond	radicals formed	bond dissociation enthalpy (kJ/mol)
C-S	C[S] + C[CH]CCOC(C)=O	300.7
C-S	[CH3] (methyl radical) + CC(=O)OCCC(C)[S]	306.4
C-C	CS[CH]CCOC(C)=O + [CH3] (methyl radical)	343.5
C-C	C[CH]SC + [CH2]COC(C)=O	347.2
C-C	[CH2]C(C)SC + [CH2]OC(C)=O	369.3
C-O	[CH2]CC(C)SC + CC([O])=O	373.1
C-H	CS[C](C)CCOC(C)=O + [H] (hydrogen atom)	385.4
C-H	[CH2]SC(C)CCOC(C)=O + [H] (hydrogen atom)	390.0
C-C	CSC(C)CCO[C]=O + [CH3] (methyl radical)	392.8
C-H	CSC(C)[CH]COC(C)=O + [H] (hydrogen atom)	407.1
C-H	CSC(C)C[CH]OC(C)=O + [H] (hydrogen atom)	410.7
C-H	[CH2]C(=O)OCCC(C)SC + [H] (hydrogen atom)	412.2
C-O	CSC(C)CC[O] + C[C]=O (acetyl radical)	415.3
C-H	[CH2]C(CCOC(C)=O)SC + [H] (hydrogen atom)	420.3

CSC(C)CCS(C)(=O)=O:

bond	radicals formed	bond dissociation enthalpy (kJ/mol)
C-S	CSC(C)CC[S](=O)=O + [CH3] (methyl radical)	299.5
C-S	C[S] + C[CH]CCS(C)(=O)=O	305.0
C-S	[CH2]CC(C)SC + C[S](=O)=O	305.8
C-S	[CH3] (methyl radical) + CC([S])CCS(C)(=O)=O	309.1
C-C	C[CH]SC + [CH2]CS(C)(=O)=O	343.3
C-C	CS[CH]CCS(C)(=O)=O + [CH3] (methyl radical)	346.7
C-H	CS[C](C)CCS(C)(=O)=O + [H] (hydrogen atom)	384.9
C-C	[CH2]C(C)SC + [CH2]S(C)(=O)=O	386.5
C-H	[CH2]SC(C)CCS(C)(=O)=O + [H] (hydrogen atom)	393.2
C-H	CSC(C)[CH]CS(C)(=O)=O + [H] (hydrogen atom)	408.5
C-H	CSC(C)C[CH]S(C)(=O)=O + [H] (hydrogen atom)	413.7
C-H	[CH2]C(CCS(C)(=O)=O)SC + [H] (hydrogen atom)	421.6
C-H	[CH2]S(=O)(=O)CCC(C)SC + [H] (hydrogen atom)	438.0

CSC(C)CC[N+](=O)[O-]:

bond	radicals formed	bond dissociation enthalpy (kJ/mol)
C-N	[CH2]CC(C)SC + O=[N+][O-]	261.7
C-S	C[S] + C[CH]CC[N+](=O)[O-]	301.9
C-S	[CH3] (methyl radical) + CC([S])CC[N+](=O)[O-]	309.0
C-C	CS[CH]CC[N+](=O)[O-] + [CH3] (methyl radical)	344.4
C-C	C[CH]SC + [CH2]C[N+](=O)[O-]	350.8
C-C	[CH2]C(C)SC + [CH2][N+](=O)[O-]	376.5
C-H	CS[C](C)CC[N+](=O)[O-] + [H] (hydrogen atom)	384.5
C-H	[CH2]SC(C)CC[N+](=O)[O-] + [H] (hydrogen atom)	393.6
C-H	CSC(C)C[CH][N+](=O)[O-] + [H] (hydrogen atom)	404.3
C-H	CSC(C)[CH]C[N+](=O)[O-] + [H] (hydrogen atom)	411.9
C-H	[CH2]C(CC[N+](=O)[O-])SC + [H] (hydrogen atom)	423.0